**Conformers (calculated, gas phase, atoms numbered as in the SMILES, hydrogens last, ±0.1 kcal/mol)**

**C#CC/C=C/c1cccc(OC(C)=O)c1**

| conformer | shape | ΔE (kcal/mol) |
| --- | --- | --- |
| 1 | C2-C3-C4-C5 0°; C4-C5-C6-C7 -160°; C9-C10-O11-C12 129°; C10-O11-C12-C13 -178° | 0.00 |
| 2 | C2-C3-C4-C5 1°; C4-C5-C6-C7 170°; C9-C10-O11-C12 60°; C10-O11-C12-C13 180° | 0.19 |
| 3 | C2-C3-C4-C5 -1°; C4-C5-C6-C7 16°; C9-C10-O11-C12 -62°; C10-O11-C12-C13 180° | 0.30 |
| 4 | C2-C3-C4-C5 0°; C4-C5-C6-C7 15°; C9-C10-O11-C12 124°; C10-O11-C12-C13 180° | 0.31 |
| 5 | C2-C3-C4-C5 124°; C4-C5-C6-C7 -159°; C9-C10-O11-C12 126°; C10-O11-C12-C13 179° | 0.65 |

**C#CC/C=C\c1cccc(OC(C)=O)c1**

| conformer | shape | ΔE (kcal/mol) |
| --- | --- | --- |
| 1 | C2-C3-C4-C5 102°; C4-C5-C6-C7 143°; C9-C10-O11-C12 -122°; C10-O11-C12-C13 -176° | 0.00 |
| 2 | C2-C3-C4-C5 -139°; C4-C5-C6-C7 139°; C9-C10-O11-C12 -128°; C10-O11-C12-C13 179° | 0.67 |
| 3 | C2-C3-C4-C5 101°; C4-C5-C6-C7 143°; C9-C10-O11-C12 -68°; C10-O11-C12-C13 -178° | 0.76 |
| 4 | C2-C3-C4-C5 -103°; C4-C5-C6-C7 41°; C9-C10-O11-C12 125°; C10-O11-C12-C13 180° | 0.95 |
| 5 | C2-C3-C4-C5 102°; C4-C5-C6-C7 143°; C9-C10-O11-C12 95°; C10-O11-C12-C13 179° | 0.97 |

**NC/C=C\c1cccc(CN)c1**

| conformer | shape | ΔE (kcal/mol) |
| --- | --- | --- |
| 1 | H13-N1-C2-C3 66°; N1-C2-C3-C4 -141°; C3-C4-C5-C6 142°; C8-C9-C10-N11 83°; C9-C10-N11-H24 57° | 0.00 |
| 2 | H13-N1-C2-C3 177°; N1-C2-C3-C4 114°; C3-C4-C5-C6 140°; C8-C9-C10-N11 -140°; C9-C10-N11-H24 -176° | 0.10 |
| 3 | H13-N1-C2-C3 -51°; N1-C2-C3-C4 107°; C3-C4-C5-C6 142°; C8-C9-C10-N11 42°; C9-C10-N11-H24 65° | 0.48 |
| 4 | H13-N1-C2-C3 -52°; N1-C2-C3-C4 108°; C3-C4-C5-C6 -40°; C8-C9-C10-N11 -138°; C9-C10-N11-H24 65° | 0.56 |
| 5 | H13-N1-C2-C3 64°; N1-C2-C3-C4 108°; C3-C4-C5-C6 -41°; C8-C9-C10-N11 -90°; C9-C10-N11-H24 -58° | 0.62 |